Isomers (calculated, isolated molecules, 298.15 K, machine-learned potential, ±0.2 kcal/mol)

C5H5NO2:

isomer: relative enthalpy (kcal/mol)
C#C/C=N/OC(C)=O: 0.0
C#C/C=N\OC(C)=O: 0.1

C8H12ClNO2S:

C=C[C@]1(Cl)NC[C@@H](C=O)[C@H]1SCO: 0.0
C=C[C@]1(Cl)NC[C@H](C=O)[C@H]1SCO: 1.2
C=C[C@]1(Cl)NC[C@H](C=O)[C@@H]1SCO: 1.7
C=C[C@]1(Cl)NC[C@@H](C=O)[C@@H]1SCO: 1.7